Calculated bond strengths (gas phase, 298.15 K, ±0.02 eV)

**CC(=O)NCOC(=N)CCC#N**

| bond | radicals formed | bond dissociation enthalpy (eV) |
| --- | --- | --- |
| C-C | methyl radical ([CH3]) + N#CCCC(=N)OCN[C]=O | 3.934 |
| C-N | acetyl radical (C[C]=O) + N#CCCC(=N)OC[NH] | 4.360 |
| C-N | CC([NH])=O + [CH2]OC(=N)CCC#N | 4.412 |
| C-O | [CH2]NC(C)=O + N#CCCC(=N)[O] | 3.535 |
| C-O | CC(=O)NC[O] + N#CCC[C]=N | 4.358 |
| C-C | CC(=O)NCO[C]=N + [CH2]CC#N | 4.196 |
| C-C | [CH2]C(=N)OCNC(C)=O + [CH2]C#N | 3.385 |
| C-C | [CH2]CC(=N)OCNC(C)=O + [C]#N | 5.264 |
| C-H | [CH2]C(=O)NCOC(=N)CCC#N + hydrogen atom ([H]) | 4.293 |
| N-H | CC(=O)[N]COC(=N)CCC#N + hydrogen atom ([H]) | 4.787 |
| C-H | CC(=O)N[CH]OC(=N)CCC#N + hydrogen atom ([H]) | 4.332 |
| N-H | CC(=O)NCOC(=[N])CCC#N + hydrogen atom ([H]) | 4.304 |
| C-H | CC(=O)NCOC(=N)[CH]CC#N + hydrogen atom ([H]) | 4.196 |
| C-H | CC(=O)NCOC(=N)C[CH]C#N + hydrogen atom ([H]) | 4.103 |

**CC(C)(C)c1cc(=O)[nH]c(=O)[nH]1**

| bond | radicals formed | bond dissociation enthalpy (eV) |
| --- | --- | --- |
| C-C | methyl radical ([CH3]) + C[C](C)c1cc(=O)[nH]c(=O)[nH]1 | 3.281 |
| C-C | tert-butyl radical (C[C](C)C) + O=c1c[c][nH]c(=O)[nH]1 | 4.461 |
| C-H | [CH2]C(C)(C)c1cc(=O)[nH]c(=O)[nH]1 + hydrogen atom ([H]) | 4.466 |
| C-H | CC(C)(C)c1[c]c(=O)[nH]c(=O)[nH]1 + hydrogen atom ([H]) | 5.131 |
| N-H | CC(C)(C)C1=CC(=O)[N]C(=O)N1 + hydrogen atom ([H]) | 5.286 |
| N-H | CC(C)(C)C1=CC(=O)NC(=O)[N]1 + hydrogen atom ([H]) | 4.350 |

**CCCC=Cc1cccc(CO)c1**

| bond | radicals formed | bond dissociation enthalpy (eV) |
| --- | --- | --- |
| C-C | methyl radical ([CH3]) + [CH2]CC=Cc1cccc(CO)c1 | 3.894 |
| C-C | ethyl radical ([CH2]C) + [CH2]C=Cc1cccc(CO)c1 | 3.029 |
| C-C | [CH2]CC + [CH]=Cc1cccc(CO)c1 | 4.419 |
| C-C | [CH]=CCCC + OCc1c[c]ccc1 | 5.056 |
| C-C | CCCC=Cc1c[c]ccc1 + [CH2]O | 4.293 |
| C-O | [CH2]c1cccc(C=CCCC)c1 + hydroxyl radical ([OH]) | 3.526 |
| C-H | [CH2]CCC=Cc1cccc(CO)c1 + hydrogen atom ([H]) | 4.392 |
| C-H | C[CH]CC=Cc1cccc(CO)c1 + hydrogen atom ([H]) | 4.292 |
| C-H | CC[CH]C=Cc1cccc(CO)c1 + hydrogen atom ([H]) | 3.522 |
| C-H | CCC[C]=Cc1cccc(CO)c1 + hydrogen atom ([H]) | 4.670 |
| C-H | CCCC=[C]c1cccc(CO)c1 + hydrogen atom ([H]) | 4.511 |
| C-H | CCCC=Cc1[c]ccc(CO)c1 + hydrogen atom ([H]) | 4.865 |
| C-H | CCCC=Cc1c[c]cc(CO)c1 + hydrogen atom ([H]) | 4.878 |
| C-H | CCCC=Cc1cc[c]c(CO)c1 + hydrogen atom ([H]) | 4.900 |
| C-H | CCCC=Cc1cccc([CH]O)c1 + hydrogen atom ([H]) | 3.611 |
| O-H | CCCC=Cc1cccc(C[O])c1 + hydrogen atom ([H]) | 4.549 |
| C-H | CCCC=Cc1[c]c(CO)ccc1 + hydrogen atom ([H]) | 4.888 |

**COC1CCC(c2ccccc2)C1**

| bond | radicals formed | bond dissociation enthalpy (eV) |
| --- | --- | --- |
| C-O | methyl radical ([CH3]) + [O]C1CCC(c2ccccc2)C1 | 3.606 |
| C-O | methoxy radical (C[O]) + [CH]1CCC(c2ccccc2)C1 | 3.675 |
| C-C | COC1C[CH]CC1 + phenyl radical ([c]1ccccc1) | 4.351 |
| C-H | [CH2]OC1CCC(c2ccccc2)C1 + hydrogen atom ([H]) | 4.140 |
| C-H | CO[C]1CCC(c2ccccc2)C1 + hydrogen atom ([H]) | 4.114 |
| C-H | COC1[CH]CC(c2ccccc2)C1 + hydrogen atom ([H]) | 4.241 |
| C-H | COC1C[CH]C(c2ccccc2)C1 + hydrogen atom ([H]) | 4.219 |
| C-H | COC1CC[C](c2ccccc2)C1 + hydrogen atom ([H]) | 3.653 |
| C-H | COC1CCC(c2[c]cccc2)C1 + hydrogen atom ([H]) | 4.877 |
| C-H | COC1CCC(c2c[c]ccc2)C1 + hydrogen atom ([H]) | 4.874 |
| C-H | COC1CCC(c2cc[c]cc2)C1 + hydrogen atom ([H]) | 4.894 |
| C-H | COC1[CH]C(c2ccccc2)CC1 + hydrogen atom ([H]) | 4.216 |

**C1=CC2C(=C1)C=CC2C1CCC1**

| bond | radicals formed | bond dissociation enthalpy (eV) |
| --- | --- | --- |
| C-C | [CH]1C=CC2=CC=CC12 + [CH]1CCC1 | 3.119 |
| C-H | [C]1=CC2C(=C1)C=CC2C1CCC1 + hydrogen atom ([H]) | 4.964 |
| C-H | [C]1=CC=C2C=CC(C3CCC3)C12 + hydrogen atom ([H]) | 4.998 |
| C-H | C1=C[C]2C(=C1)C=CC2C1CCC1 + hydrogen atom ([H]) | 3.184 |
| C-H | [C]1=C2C=CC(C3CCC3)C2C=C1 + hydrogen atom ([H]) | 4.997 |
| C-H | [C]1=CC(C2CCC2)C2C=CC=C12 + hydrogen atom ([H]) | 4.960 |
| C-H | [C]1=CC2=CC=CC2C1C1CCC1 + hydrogen atom ([H]) | 4.931 |
| C-H | C1=CC2[C](C3CCC3)C=CC2=C1 + hydrogen atom ([H]) | 3.429 |
| C-H | C1=CC2C(=C1)C=CC2[C]1CCC1 + hydrogen atom ([H]) | 4.261 |
| C-H | [CH]1CCC1C1C=CC2=CC=CC21 + hydrogen atom ([H]) | 4.355 |
| C-H | [CH]1CC(C2C=CC3=CC=CC32)C1 + hydrogen atom ([H]) | 4.331 |

**CC(=O)Nc1cc(N(C)C)n[nH]1**

| bond | radicals formed | bond dissociation enthalpy (eV) |
| --- | --- | --- |
| C-C | methyl radical ([CH3]) + CN(C)c1cc(N[C]=O)[nH]n1 | 3.929 |
| C-N | acetyl radical (C[C]=O) + CN(C)c1cc([NH])[nH]n1 | 3.405 |
| C-N | CC([NH])=O + CN(C)c1c[c][nH]n1 | 5.111 |
| C-N | CC(=O)Nc1c[c]n[nH]1 + C[N]C | 4.401 |
| C-N | C[N]c1cc(NC(C)=O)[nH]n1 + methyl radical ([CH3]) | 3.073 |
| C-H | [CH2]C(=O)Nc1cc(N(C)C)n[nH]1 + hydrogen atom ([H]) | 4.235 |
| N-H | CC(=O)[N]c1cc(N(C)C)n[nH]1 + hydrogen atom ([H]) | 3.824 |
| C-H | CC(=O)Nc1[c]c(N(C)C)n[nH]1 + hydrogen atom ([H]) | 5.206 |
| C-H | [CH2]N(C)c1cc(NC(C)=O)[nH]n1 + hydrogen atom ([H]) | 3.951 |
| N-H | CC(=O)NC1=CC(N(C)C)=N[N]1 + hydrogen atom ([H]) | 3.659 |